## Bond lengths and angles, computed (gas phase, atoms numbered as in the SMILES, hydrogens last)

### C[C@@H]1C[C@@H]2CC[C@H](S(C)(=O)=O)[C@H](N)CC[C@H]2O[C@H]1C

{"bond": "C1-C2", "length_angstrom": 1.523}
{"bond": "C2-C3", "length_angstrom": 1.524}
{"bond": "C3-C4", "length_angstrom": 1.528}
{"bond": "C4-C5", "length_angstrom": 1.527}
{"bond": "C5-C6", "length_angstrom": 1.532}
{"bond": "C6-C7", "length_angstrom": 1.538}
{"bond": "C7-S8", "length_angstrom": 1.793}
{"bond": "S8-C9", "length_angstrom": 1.770}
{"bond": "S8=O10", "length_angstrom": 1.439}
{"bond": "S8=O11", "length_angstrom": 1.435}
{"bond": "C7-C12", "length_angstrom": 1.537}
{"bond": "C12-N13", "length_angstrom": 1.457}
{"bond": "C12-C14", "length_angstrom": 1.535}
{"bond": "C14-C15", "length_angstrom": 1.534}
{"bond": "C15-C16", "length_angstrom": 1.522}
{"bond": "C16-O17", "length_angstrom": 1.425}
{"bond": "O17-C18", "length_angstrom": 1.421}
{"bond": "C18-C19", "length_angstrom": 1.512}
{"bond": "C18-C2", "length_angstrom": 1.525}
{"bond": "C16-C4", "length_angstrom": 1.527}
{"bond": "C1-H20", "length_angstrom": 1.092}
{"bond": "C1-H21", "length_angstrom": 1.090}
{"bond": "C1-H22", "length_angstrom": 1.088}
{"bond": "C2-H23", "length_angstrom": 1.096}
{"bond": "C3-H24", "length_angstrom": 1.097}
{"bond": "C3-H25", "length_angstrom": 1.093}
{"bond": "C4-H26", "length_angstrom": 1.095}
{"bond": "C5-H27", "length_angstrom": 1.093}
{"bond": "C5-H28", "length_angstrom": 1.094}
{"bond": "C6-H29", "length_angstrom": 1.085}
{"bond": "C6-H30", "length_angstrom": 1.090}
{"bond": "C7-H31", "length_angstrom": 1.093}
{"bond": "C9-H32", "length_angstrom": 1.085}
{"bond": "C9-H33", "length_angstrom": 1.087}
{"bond": "C9-H34", "length_angstrom": 1.088}
{"bond": "C12-H35", "length_angstrom": 1.099}
{"bond": "N13-H36", "length_angstrom": 1.011}
{"bond": "N13-H37", "length_angstrom": 1.013}
{"bond": "C14-H38", "length_angstrom": 1.092}
{"bond": "C14-H39", "length_angstrom": 1.092}
{"bond": "C15-H40", "length_angstrom": 1.090}
{"bond": "C15-H41", "length_angstrom": 1.087}
{"bond": "C16-H42", "length_angstrom": 1.101}
{"bond": "C18-H43", "length_angstrom": 1.102}
{"bond": "C19-H44", "length_angstrom": 1.090}
{"bond": "C19-H45", "length_angstrom": 1.088}
{"bond": "C19-H46", "length_angstrom": 1.088}

{"angle": "C1-C2-C3", "value_degrees": 110.8}
{"angle": "C1-C2-C18", "value_degrees": 112.2}
{"angle": "C3-C2-C18", "value_degrees": 108.9}
{"angle": "C2-C3-C4", "value_degrees": 112.6}
{"angle": "C3-C4-C5", "value_degrees": 109.3}
{"angle": "C3-C4-C16", "value_degrees": 108.4}
{"angle": "C5-C4-C16", "value_degrees": 115.4}
{"angle": "C4-C5-C6", "value_degrees": 118.1}
{"angle": "C5-C6-C7", "value_degrees": 113.5}
{"angle": "C6-C7-S8", "value_degrees": 107.7}
{"angle": "C6-C7-C12", "value_degrees": 115.0}
{"angle": "S8-C7-C12", "value_degrees": 112.5}
{"angle": "C7-S8-C9", "value_degrees": 105.3}
{"angle": "C7-S8-O10", "value_degrees": 109.6}

### C[C@@H]1C[C@H]2CC[C@@H](S(C)(=O)=O)[C@@H](N)CC[C@H]2O[C@H]1C

{"bond": "C1-C2", "length_angstrom": 1.523}
{"bond": "C2-C3", "length_angstrom": 1.528}
{"bond": "C3-C4", "length_angstrom": 1.533}
{"bond": "C4-C5", "length_angstrom": 1.530}
{"bond": "C5-C6", "length_angstrom": 1.532}
{"bond": "C6-C7", "length_angstrom": 1.533}
{"bond": "C7-S8", "length_angstrom": 1.793}
{"bond": "S8-C9", "length_angstrom": 1.770}
{"bond": "S8=O10", "length_angstrom": 1.439}
{"bond": "S8=O11", "length_angstrom": 1.436}
{"bond": "C7-C12", "length_angstrom": 1.540}
{"bond": "C12-N13", "length_angstrom": 1.460}
{"bond": "C12-C14", "length_angstrom": 1.533}
{"bond": "C14-C15", "length_angstrom": 1.535}
{"bond": "C15-C16", "length_angstrom": 1.521}
{"bond": "C16-O17", "length_angstrom": 1.419}
{"bond": "O17-C18", "length_angstrom": 1.423}
{"bond": "C18-C19", "length_angstrom": 1.512}
{"bond": "C18-C2", "length_angstrom": 1.527}
{"bond": "C16-C4", "length_angstrom": 1.529}
{"bond": "C1-H20", "length_angstrom": 1.089}
{"bond": "C1-H21", "length_angstrom": 1.092}
{"bond": "C1-H22", "length_angstrom": 1.090}
{"bond": "C2-H23", "length_angstrom": 1.094}
{"bond": "C3-H24", "length_angstrom": 1.093}
{"bond": "C3-H25", "length_angstrom": 1.096}
{"bond": "C4-H26", "length_angstrom": 1.094}
{"bond": "C5-H27", "length_angstrom": 1.091}
{"bond": "C5-H28", "length_angstrom": 1.095}
{"bond": "C6-H29", "length_angstrom": 1.085}
{"bond": "C6-H30", "length_angstrom": 1.091}
{"bond": "C7-H31", "length_angstrom": 1.093}
{"bond": "C9-H32", "length_angstrom": 1.088}
{"bond": "C9-H33", "length_angstrom": 1.086}
{"bond": "C9-H34", "length_angstrom": 1.086}
{"bond": "C12-H35", "length_angstrom": 1.096}
{"bond": "N13-H36", "length_angstrom": 1.011}
{"bond": "N13-H37", "length_angstrom": 1.013}
{"bond": "C14-H38", "length_angstrom": 1.092}
{"bond": "C14-H39", "length_angstrom": 1.093}
{"bond": "C15-H40", "length_angstrom": 1.087}
{"bond": "C15-H41", "length_angstrom": 1.090}
{"bond": "C16-H42", "length_angstrom": 1.103}
{"bond": "C18-H43", "length_angstrom": 1.102}
{"bond": "C19-H44", "length_angstrom": 1.088}
{"bond": "C19-H45", "length_angstrom": 1.088}
{"bond": "C19-H46", "length_angstrom": 1.090}

{"angle": "C1-C2-C3", "value_degrees": 110.2}
{"angle": "C1-C2-C18", "value_degrees": 111.8}
{"angle": "C3-C2-C18", "value_degrees": 109.4}
{"angle": "C2-C3-C4", "value_degrees": 112.9}
{"angle": "C3-C4-C5", "value_degrees": 110.4}
{"angle": "C3-C4-C16", "value_degrees": 106.8}
{"angle": "C5-C4-C16", "value_degrees": 116.0}
{"angle": "C4-C5-C6", "value_degrees": 117.5}
{"angle": "C5-C6-C7", "value_degrees": 114.0}
{"angle": "C6-C7-S8", "value_degrees": 111.9}
{"angle": "C6-C7-C12", "value_degrees": 114.9}
{"angle": "S8-C7-C12", "value_degrees": 108.0}
{"angle": "C7-S8-C9", "value_degrees": 103.9}
{"angle": "C7-S8-O10", "value_degrees": 109.4}

### C[C@@H]1C[C@@H]2CC[C@@]2(NC(=O)[C@H]2CCc3nc(O)ccc32)[C@@H]1F

{"bond": "C1-C2", "length_angstrom": 1.521}
{"bond": "C2-C3", "length_angstrom": 1.568}
{"bond": "C3-C4", "length_angstrom": 1.516}
{"bond": "C4-C5", "length_angstrom": 1.548}
{"bond": "C5-C6", "length_angstrom": 1.566}
{"bond": "C6-C7", "length_angstrom": 1.553}
{"bond": "C7-N8", "length_angstrom": 1.453}
{"bond": "N8-C9", "length_angstrom": 1.363}
{"bond": "C9=O10", "length_angstrom": 1.217}
{"bond": "C9-C11", "length_angstrom": 1.535}
{"bond": "C11-C12", "length_angstrom": 1.548}
{"bond": "C12-C13", "length_angstrom": 1.537}
{"bond": "C13-C14", "length_angstrom": 1.502}
{"bond": "C14:N15", "length_angstrom": 1.335}
{"bond": "N15:C16", "length_angstrom": 1.326}
{"bond": "C16-O17", "length_angstrom": 1.349}
{"bond": "C16:C18", "length_angstrom": 1.398}
{"bond": "C18:C19", "length_angstrom": 1.386}
{"bond": "C19:C20", "length_angstrom": 1.393}
{"bond": "C7-C21", "length_angstrom": 1.520}
{"bond": "C21-F22", "length_angstrom": 1.384}
{"bond": "C21-C2", "length_angstrom": 1.584}
{"bond": "C7-C4", "length_angstrom": 1.518}
{"bond": "C20-C11", "length_angstrom": 1.505}
{"bond": "C20:C14", "length_angstrom": 1.391}
{"bond": "C1-H23", "length_angstrom": 1.090}
{"bond": "C1-H24", "length_angstrom": 1.088}
{"bond": "C1-H25", "length_angstrom": 1.090}
{"bond": "C2-H26", "length_angstrom": 1.091}
{"bond": "C3-H27", "length_angstrom": 1.088}
{"bond": "C3-H28", "length_angstrom": 1.093}
{"bond": "C4-H29", "length_angstrom": 1.096}
{"bond": "C5-H30", "length_angstrom": 1.086}
{"bond": "C5-H31", "length_angstrom": 1.087}
{"bond": "C6-H32", "length_angstrom": 1.083}
{"bond": "C6-H33", "length_angstrom": 1.089}
{"bond": "N8-H34", "length_angstrom": 1.006}
{"bond": "C11-H35", "length_angstrom": 1.091}
{"bond": "C12-H36", "length_angstrom": 1.090}
{"bond": "C12-H37", "length_angstrom": 1.086}
{"bond": "C13-H38", "length_angstrom": 1.094}
{"bond": "C13-H39", "length_angstrom": 1.088}
{"bond": "O17-H40", "length_angstrom": 0.964}
{"bond": "C18-H41", "length_angstrom": 1.079}
{"bond": "C19-H42", "length_angstrom": 1.082}
{"bond": "C21-H43", "length_angstrom": 1.089}

{"angle": "C1-C2-C3", "value_degrees": 113.0}
{"angle": "C1-C2-C21", "value_degrees": 113.3}
{"angle": "C3-C2-C21", "value_degrees": 107.4}
{"angle": "C2-C3-C4", "value_degrees": 99.1}
{"angle": "C3-C4-C5", "value_degrees": 142.6}
{"angle": "C3-C4-C7", "value_degrees": 104.7}
{"angle": "C5-C4-C7", "value_degrees": 88.6}
{"angle": "C4-C5-C6", "value_degrees": 85.2}
{"angle": "C5-C6-C7", "value_degrees": 86.7}
{"angle": "C6-C7-N8", "value_degrees": 108.7}
{"angle": "C6-C7-C21", "value_degrees": 135.8}
{"angle": "C6-C7-C4", "value_degrees": 86.7}
{"angle": "N8-C7-C21", "value_degrees": 109.1}
{"angle": "N8-C7-C4", "value_degrees": 111.1}

### C[C@@H]1C[C@@H]2CC[C@@]2(NC(=O)[C@H]2CCc3nc(O)ccc32)[C@H]1F

{"bond": "C1-C2", "length_angstrom": 1.522}
{"bond": "C2-C3", "length_angstrom": 1.575}
{"bond": "C3-C4", "length_angstrom": 1.519}
{"bond": "C4-C5", "length_angstrom": 1.553}
{"bond": "C5-C6", "length_angstrom": 1.570}
{"bond": "C6-C7", "length_angstrom": 1.548}
{"bond": "C7-N8", "length_angstrom": 1.456}
{"bond": "N8-C9", "length_angstrom": 1.355}
{"bond": "C9=O10", "length_angstrom": 1.219}
{"bond": "C9-C11", "length_angstrom": 1.534}
{"bond": "C11-C12", "length_angstrom": 1.546}
{"bond": "C12-C13", "length_angstrom": 1.538}
{"bond": "C13-C14", "length_angstrom": 1.502}
{"bond": "C14:N15", "length_angstrom": 1.335}
{"bond": "N15:C16", "length_angstrom": 1.326}
{"bond": "C16-O17", "length_angstrom": 1.348}
{"bond": "C16:C18", "length_angstrom": 1.398}
{"bond": "C18:C19", "length_angstrom": 1.386}
{"bond": "C19:C20", "length_angstrom": 1.393}
{"bond": "C7-C21", "length_angstrom": 1.517}
{"bond": "C21-F22", "length_angstrom": 1.391}
{"bond": "C21-C2", "length_angstrom": 1.569}
{"bond": "C7-C4", "length_angstrom": 1.512}
{"bond": "C20-C11", "length_angstrom": 1.505}
{"bond": "C20:C14", "length_angstrom": 1.390}
{"bond": "C1-H23", "length_angstrom": 1.090}
{"bond": "C1-H24", "length_angstrom": 1.090}
{"bond": "C1-H25", "length_angstrom": 1.091}
{"bond": "C2-H26", "length_angstrom": 1.091}
{"bond": "C3-H27", "length_angstrom": 1.088}
{"bond": "C3-H28", "length_angstrom": 1.093}
{"bond": "C4-H29", "length_angstrom": 1.093}
{"bond": "C5-H30", "length_angstrom": 1.086}
{"bond": "C5-H31", "length_angstrom": 1.088}
{"bond": "C6-H32", "length_angstrom": 1.087}
{"bond": "C6-H33", "length_angstrom": 1.085}
{"bond": "N8-H34", "length_angstrom": 1.005}
{"bond": "C11-H35", "length_angstrom": 1.091}
{"bond": "C12-H36", "length_angstrom": 1.086}
{"bond": "C12-H37", "length_angstrom": 1.090}
{"bond": "C13-H38", "length_angstrom": 1.094}
{"bond": "C13-H39", "length_angstrom": 1.088}
{"bond": "O17-H40", "length_angstrom": 0.964}
{"bond": "C18-H41", "length_angstrom": 1.079}
{"bond": "C19-H42", "length_angstrom": 1.083}
{"bond": "C21-H43", "length_angstrom": 1.089}

{"angle": "C1-C2-C3", "value_degrees": 112.7}
{"angle": "C1-C2-C21", "value_degrees": 113.4}
{"angle": "C3-C2-C21", "value_degrees": 108.0}
{"angle": "C2-C3-C4", "value_degrees": 99.8}
{"angle": "C3-C4-C5", "value_degrees": 143.0}
{"angle": "C3-C4-C7", "value_degrees": 104.1}
{"angle": "C5-C4-C7", "value_degrees": 88.3}
{"angle": "C4-C5-C6", "value_degrees": 85.2}
{"angle": "C5-C6-C7", "value_degrees": 86.4}
{"angle": "C6-C7-N8", "value_degrees": 109.1}
{"angle": "C6-C7-C21", "value_degrees": 136.5}
{"angle": "C6-C7-C4", "value_degrees": 87.4}
{"angle": "N8-C7-C21", "value_degrees": 107.1}
{"angle": "N8-C7-C4", "value_degrees": 110.4}

### C[C@@H]1C[C@@H]2CC[C@@]2(OC(F)(F)F)SC[C@@H]1CO

{"bond": "C1-C2", "length_angstrom": 1.527}
{"bond": "C2-C3", "length_angstrom": 1.533}
{"bond": "C3-C4", "length_angstrom": 1.511}
{"bond": "C4-C5", "length_angstrom": 1.545}
{"bond": "C5-C6", "length_angstrom": 1.547}
{"bond": "C6-C7", "length_angstrom": 1.545}
{"bond": "C7-O8", "length_angstrom": 1.452}
{"bond": "O8-C9", "length_angstrom": 1.340}
{"bond": "C9-F10", "length_angstrom": 1.340}
{"bond": "C9-F11", "length_angstrom": 1.334}
{"bond": "C9-F12", "length_angstrom": 1.325}
{"bond": "C7-S13", "length_angstrom": 1.799}
{"bond": "S13-C14", "length_angstrom": 1.818}
{"bond": "C14-C15", "length_angstrom": 1.537}
{"bond": "C15-C16", "length_angstrom": 1.526}
{"bond": "C16-O17", "length_angstrom": 1.420}
{"bond": "C15-C2", "length_angstrom": 1.542}
{"bond": "C7-C4", "length_angstrom": 1.542}
{"bond": "C1-H18", "length_angstrom": 1.090}
{"bond": "C1-H19", "length_angstrom": 1.090}
{"bond": "C1-H20", "length_angstrom": 1.090}
{"bond": "C2-H21", "length_angstrom": 1.096}
{"bond": "C3-H22", "length_angstrom": 1.094}
{"bond": "C3-H23", "length_angstrom": 1.091}
{"bond": "C4-H24", "length_angstrom": 1.092}
{"bond": "C5-H25", "length_angstrom": 1.088}
{"bond": "C5-H26", "length_angstrom": 1.086}
{"bond": "C6-H27", "length_angstrom": 1.084}
{"bond": "C6-H28", "length_angstrom": 1.087}
{"bond": "C14-H29", "length_angstrom": 1.090}
{"bond": "C14-H30", "length_angstrom": 1.090}
{"bond": "C15-H31", "length_angstrom": 1.096}
{"bond": "C16-H32", "length_angstrom": 1.090}
{"bond": "C16-H33", "length_angstrom": 1.088}
{"bond": "O17-H34", "length_angstrom": 0.961}

{"angle": "C1-C2-C3", "value_degrees": 109.4}
{"angle": "C1-C2-C15", "value_degrees": 111.0}
{"angle": "C3-C2-C15", "value_degrees": 116.4}
{"angle": "C2-C3-C4", "value_degrees": 113.8}
{"angle": "C3-C4-C5", "value_degrees": 123.2}
{"angle": "C3-C4-C7", "value_degrees": 119.4}
{"angle": "C5-C4-C7", "value_degrees": 87.6}
{"angle": "C4-C5-C6", "value_degrees": 87.6}
{"angle": "C5-C6-C7", "value_degrees": 87.4}
{"angle": "C6-C7-O8", "value_degrees": 110.5}
{"angle": "C6-C7-S13", "value_degrees": 121.6}
{"angle": "C6-C7-C4", "value_degrees": 87.8}
{"angle": "O8-C7-S13", "value_degrees": 111.0}
{"angle": "O8-C7-C4", "value_degrees": 105.9}